## Computed reaction enthalpies from bond strengths (gas phase, 298.15 K, bond dissociation enthalpies in kJ/mol, ±2 kJ/mol)

Oc1nc(Cc2ccccc2)cs1 + water (O) → phenol (Oc1ccccc1) + Cc1csc(O)n1
Broken: C-C in Oc1nc(Cc2ccccc2)cs1 376, O-H in water (O) 496
Formed: C-O in phenol (Oc1ccccc1) 466, C-H in Cc1csc(O)n1 374
ΔH = 872 - 840 = 32 kJ/mol